# Calculated bond strengths (gas phase, 298.15 K, from a machine-learned potential, ±2 kJ/mol)

## CC12CCCC1OCN2

{"bond": "C-H", "radicals_formed": "[CH2]C12CCCC1OCN2 + [H]", "bond_dissociation_enthalpy_kj_per_mol": 427}
{"bond": "C-H", "radicals_formed": "CC12CC[CH]C1OCN2 + [H]", "bond_dissociation_enthalpy_kj_per_mol": 417}
{"bond": "C-H", "radicals_formed": "CC12C[CH]CC1OCN2 + [H]", "bond_dissociation_enthalpy_kj_per_mol": 416}
{"bond": "C-H", "radicals_formed": "CC12[CH]CCC1OCN2 + [H]", "bond_dissociation_enthalpy_kj_per_mol": 413}
{"bond": "C-H", "radicals_formed": "CC12CCC[C]1OCN2 + [H]", "bond_dissociation_enthalpy_kj_per_mol": 408}
{"bond": "C-H", "radicals_formed": "CC12CCCC1O[CH]N2 + [H]", "bond_dissociation_enthalpy_kj_per_mol": 397}
{"bond": "N-H", "radicals_formed": "CC12CCCC1OC[N]2 + [H]", "bond_dissociation_enthalpy_kj_per_mol": 394}
{"bond": "C-C", "radicals_formed": "[CH3] + C1C[C]2NCOC2C1", "bond_dissociation_enthalpy_kj_per_mol": 374}

## COCC(=O)N(C)CO

{"bond": "O-H", "radicals_formed": "COCC(=O)N(C)C[O] + [H]", "bond_dissociation_enthalpy_kj_per_mol": 450}
{"bond": "C-H", "radicals_formed": "[CH2]OCC(=O)N(C)CO + [H]", "bond_dissociation_enthalpy_kj_per_mol": 408}
{"bond": "C-H", "radicals_formed": "COCC(=O)N(C)[CH]O + [H]", "bond_dissociation_enthalpy_kj_per_mol": 398}
{"bond": "C-H", "radicals_formed": "[CH2]N(CO)C(=O)COC + [H]", "bond_dissociation_enthalpy_kj_per_mol": 394}
{"bond": "C-N", "radicals_formed": "C[N]C(=O)COC + [CH2]O", "bond_dissociation_enthalpy_kj_per_mol": 389}
{"bond": "C-N", "radicals_formed": "COC[C]=O + C[N]CO", "bond_dissociation_enthalpy_kj_per_mol": 388}
{"bond": "C-O", "radicals_formed": "[CH2]N(C)C(=O)COC + [OH]", "bond_dissociation_enthalpy_kj_per_mol": 388}
{"bond": "C-N", "radicals_formed": "COCC(=O)[N]CO + [CH3]", "bond_dissociation_enthalpy_kj_per_mol": 385}
{"bond": "C-H", "radicals_formed": "CO[CH]C(=O)N(C)CO + [H]", "bond_dissociation_enthalpy_kj_per_mol": 375}
{"bond": "C-O", "radicals_formed": "[CH3] + CN(CO)C(=O)C[O]", "bond_dissociation_enthalpy_kj_per_mol": 350}
{"bond": "C-C", "radicals_formed": "[CH2]OC + CN([C]=O)CO", "bond_dissociation_enthalpy_kj_per_mol": 346}
{"bond": "C-O", "radicals_formed": "C[O] + [CH2]C(=O)N(C)CO", "bond_dissociation_enthalpy_kj_per_mol": 340}

## N#CC1CCSC1

{"bond": "C-C", "radicals_formed": "[C]#N + [CH]1CCSC1", "bond_dissociation_enthalpy_kj_per_mol": 493}
{"bond": "C-H", "radicals_formed": "N#CC1[CH]CSC1 + [H]", "bond_dissociation_enthalpy_kj_per_mol": 416}
{"bond": "C-H", "radicals_formed": "N#CC1[CH]SCC1 + [H]", "bond_dissociation_enthalpy_kj_per_mol": 382}
{"bond": "C-H", "radicals_formed": "N#CC1C[CH]SC1 + [H]", "bond_dissociation_enthalpy_kj_per_mol": 382}
{"bond": "C-H", "radicals_formed": "N#C[C]1CCSC1 + [H]", "bond_dissociation_enthalpy_kj_per_mol": 376}

## C=Cc1cc2ccc(F)cc2o1

{"bond": "C-C", "radicals_formed": "[CH]=C + Fc1ccc2c[c]oc2c1", "bond_dissociation_enthalpy_kj_per_mol": 531}
{"bond": "C-F", "radicals_formed": "C=Cc1cc2cc[c]cc2o1 + [F]", "bond_dissociation_enthalpy_kj_per_mol": 528}
{"bond": "C-H", "radicals_formed": "C=Cc1[c]c2ccc(F)cc2o1 + [H]", "bond_dissociation_enthalpy_kj_per_mol": 503}
{"bond": "C-H", "radicals_formed": "C=Cc1cc2ccc(F)[c]c2o1 + [H]", "bond_dissociation_enthalpy_kj_per_mol": 493}
{"bond": "C-H", "radicals_formed": "C=Cc1cc2c[c]c(F)cc2o1 + [H]", "bond_dissociation_enthalpy_kj_per_mol": 484}
{"bond": "C-H", "radicals_formed": "C=Cc1cc2[c]cc(F)cc2o1 + [H]", "bond_dissociation_enthalpy_kj_per_mol": 476}
{"bond": "C-H", "radicals_formed": "[CH]=Cc1cc2ccc(F)cc2o1 + [H]", "bond_dissociation_enthalpy_kj_per_mol": 473}
{"bond": "C-H", "radicals_formed": "C=[C]c1cc2ccc(F)cc2o1 + [H]", "bond_dissociation_enthalpy_kj_per_mol": 435}

## C=CCC(=NO)NC(C)=O

{"bond": "C-H", "radicals_formed": "[CH]=CCC(=NO)NC(C)=O + [H]", "bond_dissociation_enthalpy_kj_per_mol": 466}
{"bond": "C-H", "radicals_formed": "C=[C]CC(=NO)NC(C)=O + [H]", "bond_dissociation_enthalpy_kj_per_mol": 454}
{"bond": "C-N", "radicals_formed": "C=CC[C]=NO + CC([NH])=O", "bond_dissociation_enthalpy_kj_per_mol": 450}
{"bond": "N-H", "radicals_formed": "C=CCC([N]C(C)=O)=NO + [H]", "bond_dissociation_enthalpy_kj_per_mol": 414}
{"bond": "C-H", "radicals_formed": "[CH2]C(=O)NC(CC=C)=NO + [H]", "bond_dissociation_enthalpy_kj_per_mol": 410}
{"bond": "O-H", "radicals_formed": "C=CCC(=N[O])NC(C)=O + [H]", "bond_dissociation_enthalpy_kj_per_mol": 383}
{"bond": "C-C", "radicals_formed": "[CH]=C + [CH2]C(=NO)NC(C)=O", "bond_dissociation_enthalpy_kj_per_mol": 373}
{"bond": "C-C", "radicals_formed": "C=CCC(=NO)N[C]=O + [CH3]", "bond_dissociation_enthalpy_kj_per_mol": 371}
{"bond": "C-C", "radicals_formed": "[CH2]C=C + CC(=O)N[C]=NO", "bond_dissociation_enthalpy_kj_per_mol": 362}
{"bond": "C-N", "radicals_formed": "C=CCC([NH])=NO + C[C]=O", "bond_dissociation_enthalpy_kj_per_mol": 346}
{"bond": "C-H", "radicals_formed": "C=C[CH]C(=NO)NC(C)=O + [H]", "bond_dissociation_enthalpy_kj_per_mol": 344}
{"bond": "N-O", "radicals_formed": "C=CCC(=[N])NC(C)=O + [OH]", "bond_dissociation_enthalpy_kj_per_mol": 273}

## O=C(O)C1CCC(=O)C(C(=O)O)C1

{"bond": "O-H", "radicals_formed": "[O]C(=O)C1CC(C(=O)O)CCC1=O + [H]", "bond_dissociation_enthalpy_kj_per_mol": 464}
{"bond": "C-O", "radicals_formed": "O=[C]C1CC(C(=O)O)CCC1=O + [OH]", "bond_dissociation_enthalpy_kj_per_mol": 462}
{"bond": "O-H", "radicals_formed": "[O]C(=O)C1CCC(=O)C(C(=O)O)C1 + [H]", "bond_dissociation_enthalpy_kj_per_mol": 460}
{"bond": "C-O", "radicals_formed": "O=[C]C1CCC(=O)C(C(=O)O)C1 + [OH]", "bond_dissociation_enthalpy_kj_per_mol": 459}
{"bond": "C-H", "radicals_formed": "O=C(O)C1[CH]C(C(=O)O)C(=O)CC1 + [H]", "bond_dissociation_enthalpy_kj_per_mol": 419}
{"bond": "C-H", "radicals_formed": "O=C(O)C1[CH]CC(=O)C(C(=O)O)C1 + [H]", "bond_dissociation_enthalpy_kj_per_mol": 416}
{"bond": "C-H", "radicals_formed": "O=C(O)[C]1CCC(=O)C(C(=O)O)C1 + [H]", "bond_dissociation_enthalpy_kj_per_mol": 385}
{"bond": "C-C", "radicals_formed": "O=[C]O + O=C(O)C1C[CH]CCC1=O", "bond_dissociation_enthalpy_kj_per_mol": 382}
{"bond": "C-H", "radicals_formed": "O=C(O)C1C[CH]C(=O)C(C(=O)O)C1 + [H]", "bond_dissociation_enthalpy_kj_per_mol": 378}
{"bond": "C-H", "radicals_formed": "O=C(O)[C]1CC(C(=O)O)CCC1=O + [H]", "bond_dissociation_enthalpy_kj_per_mol": 360}
{"bond": "C-C", "radicals_formed": "O=C1[CH]CC(C(=O)O)CC1 + O=[C]O", "bond_dissociation_enthalpy_kj_per_mol": 344}

## C=CCNC=Cc1ccc(Cl)cc1

{"bond": "C-C", "radicals_formed": "[CH]=CNCC=C + Clc1cc[c]cc1", "bond_dissociation_enthalpy_kj_per_mol": 496}
{"bond": "C-H", "radicals_formed": "C=CCNC=Cc1c[c]c(Cl)cc1 + [H]", "bond_dissociation_enthalpy_kj_per_mol": 477}
{"bond": "C-H", "radicals_formed": "[CH]=CCNC=Cc1ccc(Cl)cc1 + [H]", "bond_dissociation_enthalpy_kj_per_mol": 466}
{"bond": "C-H", "radicals_formed": "C=CCNC=Cc1[c]cc(Cl)cc1 + [H]", "bond_dissociation_enthalpy_kj_per_mol": 463}
{"bond": "C-H", "radicals_formed": "C=[C]CNC=Cc1ccc(Cl)cc1 + [H]", "bond_dissociation_enthalpy_kj_per_mol": 453}
{"bond": "C-H", "radicals_formed": "C=CCNC=[C]c1ccc(Cl)cc1 + [H]", "bond_dissociation_enthalpy_kj_per_mol": 442}
{"bond": "C-H", "radicals_formed": "C=CCN[C]=Cc1ccc(Cl)cc1 + [H]", "bond_dissociation_enthalpy_kj_per_mol": 442}
{"bond": "C-N", "radicals_formed": "C=CC[NH] + [CH]=Cc1ccc(Cl)cc1", "bond_dissociation_enthalpy_kj_per_mol": 421}
{"bond": "C-Cl", "radicals_formed": "C=CCNC=Cc1cc[c]cc1 + [Cl]", "bond_dissociation_enthalpy_kj_per_mol": 408}
{"bond": "C-C", "radicals_formed": "[CH]=C + [CH2]NC=Cc1ccc(Cl)cc1", "bond_dissociation_enthalpy_kj_per_mol": 382}
{"bond": "N-H", "radicals_formed": "C=CC[N]C=Cc1ccc(Cl)cc1 + [H]", "bond_dissociation_enthalpy_kj_per_mol": 338}
{"bond": "C-H", "radicals_formed": "C=C[CH]NC=Cc1ccc(Cl)cc1 + [H]", "bond_dissociation_enthalpy_kj_per_mol": 324}
{"bond": "C-N", "radicals_formed": "[CH2]C=C + [NH]C=Cc1ccc(Cl)cc1", "bond_dissociation_enthalpy_kj_per_mol": 216}

## NC(=O)NNc1c(C(F)(F)F)cnc2ccccc12

{"bond": "C-F", "radicals_formed": "NC(=O)NNc1c([C](F)F)cnc2ccccc12 + [F]", "bond_dissociation_enthalpy_kj_per_mol": 502}
{"bond": "C-H", "radicals_formed": "NC(=O)NNc1c(C(F)(F)F)cnc2[c]cccc12 + [H]", "bond_dissociation_enthalpy_kj_per_mol": 482}
{"bond": "C-H", "radicals_formed": "NC(=O)NNc1c(C(F)(F)F)cnc2cc[c]cc12 + [H]", "bond_dissociation_enthalpy_kj_per_mol": 474}
{"bond": "C-H", "radicals_formed": "NC(=O)NNc1c(C(F)(F)F)cnc2c[c]ccc12 + [H]", "bond_dissociation_enthalpy_kj_per_mol": 472}
{"bond": "C-H", "radicals_formed": "NC(=O)NNc1c(C(F)(F)F)cnc2ccc[c]c12 + [H]", "bond_dissociation_enthalpy_kj_per_mol": 464}
{"bond": "N-H", "radicals_formed": "[NH]C(=O)NNc1c(C(F)(F)F)cnc2ccccc12 + [H]", "bond_dissociation_enthalpy_kj_per_mol": 462}
{"bond": "C-C", "radicals_formed": "NC(=O)NNc1[c]cnc2ccccc12 + F[C](F)F", "bond_dissociation_enthalpy_kj_per_mol": 452}
{"bond": "C-H", "radicals_formed": "NC(=O)NNc1c(C(F)(F)F)[c]nc2ccccc12 + [H]", "bond_dissociation_enthalpy_kj_per_mol": 447}
{"bond": "C-N", "radicals_formed": "[NH2] + O=[C]NNc1c(C(F)(F)F)cnc2ccccc12", "bond_dissociation_enthalpy_kj_per_mol": 418}
{"bond": "C-N", "radicals_formed": "[NH]NC(N)=O + FC(F)(F)c1[c]c2ccccc2nc1", "bond_dissociation_enthalpy_kj_per_mol": 338}
{"bond": "C-N", "radicals_formed": "N[C]=O + [NH]Nc1c(C(F)(F)F)cnc2ccccc12", "bond_dissociation_enthalpy_kj_per_mol": 328}
{"bond": "N-H", "radicals_formed": "NC(=O)N[N]c1c(C(F)(F)F)cnc2ccccc12 + [H]", "bond_dissociation_enthalpy_kj_per_mol": 325}
{"bond": "N-H", "radicals_formed": "NC(=O)[N]Nc1c(C(F)(F)F)cnc2ccccc12 + [H]", "bond_dissociation_enthalpy_kj_per_mol": 320}
{"bond": "N-N", "radicals_formed": "[NH]C(N)=O + [NH]c1c(C(F)(F)F)cnc2ccccc12", "bond_dissociation_enthalpy_kj_per_mol": 246}